## Conformers of CC(=O)Nc1cc(C[C@@H]2CNCS[C@H]2C(=O)O)cc2ncncc12, calculated (isolated molecules, atoms numbered as in the SMILES, hydrogens last, ±0.1 kcal/mol)

| conformer | shape | ΔE (kcal/mol) |
| --- | --- | --- |
| 1 | C1-C2-N4-C5 177°; C2-N4-C5-C6 11°; C6-C7-C8-C9 72°; C7-C8-C9-C10 -174°; S13-C14-C15-O16 156°; C8 on C9 axial; C15 on C14 axial | 0.00 |
| 2 | C1-C2-N4-C5 169°; C2-N4-C5-C6 -119°; C6-C7-C8-C9 107°; C7-C8-C9-C10 -66°; S13-C14-C15-O16 94°; C8 on C9 equatorial; C15 on C14 equatorial | 2.45 |
| 3 | C1-C2-N4-C5 -7°; C2-N4-C5-C6 -46°; C6-C7-C8-C9 -98°; C7-C8-C9-C10 -179°; S13-C14-C15-O16 155°; C8 on C9 axial; C15 on C14 axial | 2.77 |
| 4 | C1-C2-N4-C5 9°; C2-N4-C5-C6 108°; C6-C7-C8-C9 88°; C7-C8-C9-C10 59°; S13-C14-C15-O16 -116°; C8 on C9 equatorial; C15 on C14 equatorial | 3.31 |
| 5 | C1-C2-N4-C5 -177°; C2-N4-C5-C6 -8°; C6-C7-C8-C9 99°; C7-C8-C9-C10 -56°; S13-C14-C15-O16 93°; hydrogen bond N11-H···O16 2.14 Å | 3.67 |